Calculated conformers (isolated molecules, atoms numbered as in the SMILES, hydrogens last, ±0.4 kJ/mol)

CP(C)[C@@H]1CC[C@@H](NC(=O)N[C@H]2CCCCN2)SC[C@@H]1[N+](=O)[O-]:

conformer,shape,energy above the lowest (kJ/mol)
1,C1-P2-C4-C5 175°; C6-C7-N8-C9 -152°; C7-N8-C9-O10 16°; N8-C9-N11-C12 -168°; C9-N11-C12-C13 80°; N11 on C12 equatorial,0.00
2,C1-P2-C4-C5 -72°; C6-C7-N8-C9 -86°; C7-N8-C9-O10 -10°; N8-C9-N11-C12 170°; C9-N11-C12-C13 74°; N11 on C12 equatorial,6.64
3,C1-P2-C4-C5 175°; C6-C7-N8-C9 -148°; C7-N8-C9-O10 14°; N8-C9-N11-C12 25°; C9-N11-C12-C13 71°; N11 on C12 equatorial,7.04
4,C1-P2-C4-C5 44°; C6-C7-N8-C9 65°; C7-N8-C9-O10 -11°; N8-C9-N11-C12 25°; C9-N11-C12-C13 68°; N11 on C12 equatorial,12.93
5,C1-P2-C4-C5 -149°; C6-C7-N8-C9 -86°; C7-N8-C9-O10 10°; N8-C9-N11-C12 -167°; C9-N11-C12-C13 82°,33.31

CP(C)[C@@H]1CC[C@@H](NC(=O)N[C@H]2CCCCN2)SC[C@H]1[N+](=O)[O-]:

conformer,shape,energy above the lowest (kJ/mol)
1,C1-P2-C4-C5 -77°; C6-C7-N8-C9 66°; C7-N8-C9-O10 -179°; N8-C9-N11-C12 173°; C9-N11-C12-C13 177°; N11 on C12 axial,0.00
2,C1-P2-C4-C5 -54°; C6-C7-N8-C9 -104°; C7-N8-C9-O10 9°; N8-C9-N11-C12 23°; C9-N11-C12-C13 68°; N11 on C12 equatorial,6.96
3,C1-P2-C4-C5 40°; C6-C7-N8-C9 -81°; C7-N8-C9-O10 12°; N8-C9-N11-C12 -21°; C9-N11-C12-C13 179°; N11 on C12 axial,13.03
4,C1-P2-C4-C5 40°; C6-C7-N8-C9 50°; C7-N8-C9-O10 -151°; N8-C9-N11-C12 176°; C9-N11-C12-C13 84°; N11 on C12 axial,13.50
5,C1-P2-C4-C5 165°; C6-C7-N8-C9 -81°; C7-N8-C9-O10 8°; N8-C9-N11-C12 -169°; C9-N11-C12-C13 76°; N11 on C12 axial,14.49